# Reaction enthalpies from bond strengths (computed, gas phase, 298.15 K, bond dissociation enthalpies in kJ/mol, ±2 kJ/mol)

COOC(=O)CCCl + S -> SCCl + COOC(C)=O: ΔH 24.9 kJ/mol
  broken: C-C in COOC(=O)CCCl 355.3, S-H in S 380.5
  formed: C-S in SCCl 297.5, C-H in COOC(C)=O 413.4

CCc1nc(O)co1 + O -> CO + Cc1nc(O)co1: ΔH 60.2 kJ/mol
  broken: C-C in CCc1nc(O)co1 317.6, O-H in O 496.4
  formed: C-O in CO 384.1, C-H in Cc1nc(O)co1 369.7

C=CCC=COCC(=C)P(C)C + O -> C=C(O)P(C)C + C=CCC=COC: ΔH 37.5 kJ/mol
  broken: C-C in C=CCC=COCC(=C)P(C)C 374.7, O-H in O 496.4
  formed: C-O in C=C(O)P(C)C 422.8, C-H in C=CCC=COC 410.8